# Calculated bond dissociation enthalpy by substituent (gas phase, 298.15 K, machine-learned potential, ±2 kJ/mol)

| substituent | molecule | product | bond dissociation enthalpy (kJ/mol) |
| --- | --- | --- | --- |
| methylthio | CSCCCCN=[N+]=[N-] | [CH2]CSC + [CH2]CN=[N+]=[N-] | 375 |
| H | CCCCN=[N+]=[N-] | [CH2]C + [CH2]CN=[N+]=[N-] | 376 |
| cyclopropyl | [N-]=[N+]=NCCCCC1CC1 | [CH2]CN=[N+]=[N-] + [CH2]CC1CC1 | 378 |
| hydroxymethyl | [N-]=[N+]=NCCCCCO | [CH2]CN=[N+]=[N-] + [CH2]CCO | 378 |
| acetyl | CC(=O)CCCCN=[N+]=[N-] | [CH2]CC(C)=O + [CH2]CN=[N+]=[N-] | 379 |
| ethynyl | C#CCCCCN=[N+]=[N-] | C#CC[CH2] + [CH2]CN=[N+]=[N-] | 383 |
| acetoxy | CC(=O)OCCCCN=[N+]=[N-] | [CH2]COC(C)=O + [CH2]CN=[N+]=[N-] | 384 |